Isomers (computed, gas phase, 298.15 K, ±1 kJ/mol)

C9H12O

isomer,ΔH relative to the lowest isomer listed (kJ/mol)
C=C(C#CC)/C=C\COC,12.9
C=C(C#CC)/C=C/COC,0.0

C13H21NO2S3

isomer,ΔH relative to the lowest isomer listed (kJ/mol)
O=S(=O)([C@@H]1CS[C@@H]2CCN[C@@H]12)[C@H]1C[C@H]2C[C@H]2CCS1,22.2
O=S(=O)([C@@H]1C[C@@H]2C[C@@H]2CCS1)[C@@H]1CS[C@@H]2CCN[C@@H]12,18.3
O=S(=O)([C@@H]1CS[C@H]2CCN[C@H]21)[C@H]1C[C@H]2C[C@@H]2CCS1,13.9
O=S(=O)([C@@H]1CS[C@H]2CCN[C@H]21)[C@H]1C[C@@H]2C[C@@H]2CCS1,0.0

C13H24ClF3N2O2

isomer,ΔH relative to the lowest isomer listed (kJ/mol)
CC(C)(C)O[C@@H]1C[C@H](CN)NCC[C@@](Cl)(OC(F)(F)F)C1,12.0
CC(C)(C)O[C@@H]1C[C@@H](CN)NCC[C@](Cl)(OC(F)(F)F)C1,10.1
CC(C)(C)O[C@@H]1C[C@@H](CN)NCC[C@@](Cl)(OC(F)(F)F)C1,4.8
CC(C)(C)O[C@@H]1C[C@H](CN)NCC[C@](Cl)(OC(F)(F)F)C1,0.0

C9H16O2

isomer,ΔH relative to the lowest isomer listed (kJ/mol)
CC(C)[C@@H]1CCC[C@@H](C=O)O1,5.3
CC(C)[C@@H]1CCC[C@H](C=O)O1,0.0

C8H14N2O3

isomer,ΔH relative to the lowest isomer listed (kJ/mol)
CN(C)[C@@H]1C[C@H]([N+](=O)[O-])CCC1=O,7.3
CN(C)[C@@H]1C[C@@H]([N+](=O)[O-])CCC1=O,0.0

C8H12O2

isomer,ΔH relative to the lowest isomer listed (kJ/mol)
CC(=O)O/C=C/CC1CC1,0.4
CC(=O)O/C=C\CC1CC1,0.0

C13H14O3

isomer,ΔH relative to the lowest isomer listed (kJ/mol)
CC(=O)O[C@@H]1CC[C@H](c2ccccc2)C1=O,0.5
CC(=O)O[C@@H]1CC[C@@H](c2ccccc2)C1=O,0.0

C11H18SSi

isomer,ΔH relative to the lowest isomer listed (kJ/mol)
C[Si](C)(C)[C@@H]1CC[C@@H]1c1cccs1,2.9
C[Si](C)(C)[C@@H]1CC[C@H]1c1cccs1,0.0